# Computed reaction enthalpies from bond strengths (isolated molecules, 298.15 K, bond dissociation enthalpies in kcal/mol, machine-learned potential, ±0.5 kcal/mol)

NC(S)C(=O)NCC1CC1 + Cl -> ClCC1CC1 + NC(=O)C(N)S: ΔH 2.6 kcal/mol
  broken: C-N in NC(S)C(=O)NCC1CC1 96.6, Cl-H in Cl 103.0
  formed: C-Cl in ClCC1CC1 82.3, N-H in NC(=O)C(N)S 114.7

CC(=O)NCCc1cccc(CN)c1 + [H][H] -> NCc1ccccc1 + CCNC(C)=O: ΔH -5.0 kcal/mol
  broken: C-C in CC(=O)NCCc1cccc(CN)c1 105.5, H-H in [H][H] 104.1
  formed: C-H in NCc1ccccc1 112.5, C-H in CCNC(C)=O 102.1

Fc1ccc(C2CC2)nn1 + Cl -> Clc1ccc(C2CC2)nn1 + F: ΔH -1.0 kcal/mol
  broken: C-F in Fc1ccc(C2CC2)nn1 125.5, Cl-H in Cl 103.0
  formed: C-Cl in Clc1ccc(C2CC2)nn1 93.2, F-H in F 136.3